Electron affinities of radicals, computed (gas phase, 298.15 K, ±0.5 kcal/mol)

radical                       anion                          electron affinity (kcal/mol)
O=C1[CH]C(S)CCN1C1CC1         O=C1[CH-]C(S)CCN1C1CC1         42.9
O=C1CC([S])CCN1C1CC1          O=C1CC([S-])CCN1C1CC1          57.2
C=CCC([S])=NO                 C=CCC([S-])=NO                 70.4
O=C([CH]c1ccccc1)SCCc1ccccc1  O=C([CH-]c1ccccc1)SCCc1ccccc1  55.0